Bonds broken and formed (computed, isolated molecules, 298.15 K, bond dissociation enthalpies in kJ/mol, ±2 kJ/mol):

COc1ccnnc1 + ammonia, N → COc1ccnnc1N + hydrogen, [H][H]: ΔH 22.3 kJ/mol
  broken: C-H in COc1ccnnc1 448.2, N-H in ammonia, N 448.6
  formed: C-N in COc1ccnnc1N 439.1, H-H in hydrogen, [H][H] 435.4